## Calculated reaction energies (gas phase, 298.15 K, ±0.8 kcal/mol)

reaction	type	ΔH (kcal/mol)	ΔG (kcal/mol)
C=C(C)C=NCc1ccc(F)cc1 + methane (C) → C=CC=NCc1ccc(F)cc1 + ethane (CC)	exchange of groups with methane	6.8	5.9
C=C(C)C=NCc1ccc(F)cc1 + hydrogen bromide (Br) → CC(C)(Br)C=NCc1ccc(F)cc1	addition of hydrogen bromide to the C=C bond	-15.1	-3.8
C=C(C)C=NCc1ccc(F)cc1 + bromine (BrBr) → CC(Br)(C=NCc1ccc(F)cc1)CBr	addition of bromine to the C=C bond	-24.9	-12.6
C=C(C)C=NCc1ccc(F)cc1 + hydrogen ([H][H]) → C=C(C)CNCc1ccc(F)cc1	hydrogenation of the C=N bond	-17.2	-8.3